Isomers of C4H9N7O, calculated (gas phase, 298.15 K, ±0.01 eV)

isomer	ΔH relative to the lowest isomer listed (eV)
NNCO/C=C\Nc1nn[nH]n1	0.000
NNCO/C=C/Nc1nn[nH]n1	0.173